**Conformers (calculated, gas phase, atoms numbered as in the SMILES, hydrogens last, ±0.4 kJ/mol)**

**C=C/C=C\OCOC**

conformer	shape	relative energy (kJ/mol)
1	C1-C2-C3-C4 -180°; C3-C4-O5-C6 172°; C4-O5-C6-O7 -66°; O5-C6-O7-C8 -64°	0.0
2	C1-C2-C3-C4 -179°; C3-C4-O5-C6 -166°; C4-O5-C6-O7 -156°; O5-C6-O7-C8 68°	11.4
3	C1-C2-C3-C4 -179°; C3-C4-O5-C6 -166°; C4-O5-C6-O7 -174°; O5-C6-O7-C8 -67°	12.5
4	C1-C2-C3-C4 180°; C3-C4-O5-C6 177°; C4-O5-C6-O7 -71°; O5-C6-O7-C8 178°	13.9
5	C1-C2-C3-C4 -174°; C3-C4-O5-C6 13°; C4-O5-C6-O7 -82°; O5-C6-O7-C8 -65°	14.4

**CCOc1[nH]nc(C(C)(C)C)c1N**

conformer	shape	relative energy (kJ/mol)
1	C1-C2-O3-C4 -71°; C2-O3-C4-N5 114°; N6-C7-C8-C9 -123°; C7-C12-N13-H29 140°	0.0
2	C1-C2-O3-C4 -74°; C2-O3-C4-N5 -84°; N6-C7-C8-C9 -118°; C7-C12-N13-H29 -171°	0.1
3	C1-C2-O3-C4 -176°; C2-O3-C4-N5 -104°; N6-C7-C8-C9 -116°; C7-C12-N13-H29 -33°	0.5

**Nc1ccccc1S(=O)(=O)c1nsnc1OC(=O)c1cccs1**

conformer	shape	relative energy (kJ/mol)
1	H24-N1-C2-C3 15°; C6-C7-S8-O9 -3°; C7-S8-C11-N12 124°; N14-C15-O16-C17 -80°; C15-O16-C17-O18 -2°; hydrogen bond N1-H···O10 2.11 Å	0.0
2	H24-N1-C2-C3 15°; C6-C7-S8-O9 -137°; C7-S8-C11-N12 123°; N14-C15-O16-C17 -78°; C15-O16-C17-O18 -2°; hydrogen bond N1-H···O9 2.11 Å	1.0
3	H24-N1-C2-C3 -13°; C6-C7-S8-O9 134°; C7-S8-C11-N12 39°; N14-C15-O16-C17 -103°; C15-O16-C17-O18 6°; hydrogen bond N1-H···O9 2.24 Å; hydrogen bond N1-H···O18 2.25 Å	2.1
4	H24-N1-C2-C3 -17°; C6-C7-S8-O9 142°; C7-S8-C11-N12 -105°; N14-C15-O16-C17 -93°; C15-O16-C17-O18 7°; hydrogen bond N1-H···O9 2.08 Å	4.4

**COC(=O)c1cncn1C(F)F**

conformer	shape	relative energy (kJ/mol)
1	C1-O2-C3-O4 0°; O2-C3-C5-C6 -3°; C8-N9-C10-F11 85°	0.0
2	C1-O2-C3-O4 -1°; O2-C3-C5-C6 177°; C8-N9-C10-F11 -22°	9.5
3	C1-O2-C3-O4 0°; O2-C3-C5-C6 1°; C8-N9-C10-F11 120°	15.8
4	C1-O2-C3-O4 0°; O2-C3-C5-C6 180°; C8-N9-C10-F11 -120°	18.7

**CCCNC(=O)c1cccc(C#N)c1**

conformer	shape	relative energy (kJ/mol)
1	C1-C2-C3-N4 179°; C2-C3-N4-C5 -79°; C3-N4-C5-O6 -4°; N4-C5-C7-C8 -157°	0.0
2	C1-C2-C3-N4 -63°; C2-C3-N4-C5 -79°; C3-N4-C5-O6 -4°; N4-C5-C7-C8 -156°	0.3
3	C1-C2-C3-N4 -62°; C2-C3-N4-C5 -78°; C3-N4-C5-O6 -4°; N4-C5-C7-C8 25°	1.9
4	C1-C2-C3-N4 178°; C2-C3-N4-C5 169°; C3-N4-C5-O6 -4°; N4-C5-C7-C8 -158°	2.4
5	C1-C2-C3-N4 178°; C2-C3-N4-C5 -85°; C3-N4-C5-O6 0°; N4-C5-C7-C8 -26°	2.4

**C[C@]1(S)CC[C@H](N)C[C@]1(C=O)/N=C/c1cccs1**

conformer	shape	relative energy (kJ/mol)
1	C1-C2-S3-H22 -169°; C5-C6-N7-H28 -59°; C8-C9-C10-O11 110°; C8-C9-N12-C13 149°; N12-C13-C14-C15 -179°; C1 on C2 axial; S3 on C2 equatorial; N7 on C6 equatorial; C10 on C9 axial; N12 on C9 equatorial	0.0
2	C1-C2-S3-H22 63°; C5-C6-N7-H28 175°; C8-C9-C10-O11 -22°; C8-C9-N12-C13 67°; N12-C13-C14-C15 0°; C1 on C2 axial; S3 on C2 equatorial; N7 on C6 equatorial; C10 on C9 axial; N12 on C9 equatorial	6.0
3	C1-C2-S3-H22 -157°; C5-C6-N7-H28 63°; C8-C9-C10-O11 15°; C8-C9-N12-C13 74°; N12-C13-C14-C15 180°; C1 on C2 axial; S3 on C2 equatorial; N7 on C6 equatorial; C10 on C9 axial; N12 on C9 equatorial	6.6
4	C1-C2-S3-H22 -170°; C5-C6-N7-H28 58°; C8-C9-C10-O11 109°; C8-C9-N12-C13 149°; N12-C13-C14-C15 1°; C1 on C2 axial; S3 on C2 equatorial; N7 on C6 equatorial; C10 on C9 axial; N12 on C9 equatorial	7.3
5	C1-C2-S3-H22 -63°; C5-C6-N7-H28 -67°; C8-C9-C10-O11 -9°; C8-C9-N12-C13 73°; N12-C13-C14-C15 179°; C1 on C2 axial; S3 on C2 equatorial; N7 on C6 equatorial; C10 on C9 axial; N12 on C9 equatorial	8.3